**Geometry, calculated (gas phase, Å, at the energy minimum)**

**CN(C)[C@]1([Si](C)(C)CP(C)C)CN[C@@H]2OCC[C@@H]21, C13H29N2OPSi**

47
CN(C)[C@]1([Si](C)(C)CP(C)C)CN[C@@H]2OCC[C@@H]21 C13H29N2OPSi
H 2.192 1.603 -2.377
H -1.023 -1.091 3.766
H -1.355 -2.741 4.290
O 3.592 0.107 -0.565
H 1.874 0.165 -3.348
C 2.305 -0.290 -0.087
H -0.748 -2.195 -0.217
C 1.295 0.001 -1.229
H -0.338 0.609 -3.112
C -1.221 -4.230 1.694
H -1.862 1.323 -2.573
H -2.633 -0.495 -1.472
H -3.410 -0.518 0.108
H 0.387 -1.774 1.072
C 3.562 -0.012 -1.979
H 4.392 0.565 -2.380
H -2.254 0.596 2.513
H -1.679 -4.864 2.454
N 1.877 0.527 1.015
H 0.785 -0.912 -1.534
H 3.686 -1.060 -2.275
P -1.781 -2.493 1.918
C 0.319 1.051 -0.611
C -0.804 1.528 -2.764
H 0.748 2.289 1.181
C -0.808 3.182 -1.052
C 1.258 1.706 0.418
H 2.646 0.741 1.635
H -3.165 1.016 -0.729
H 0.154 -2.374 3.426
C -1.417 1.063 1.990
C -0.644 -1.656 0.731
H -0.746 2.262 -3.570
N -0.092 2.050 -1.609
H -1.539 -4.592 0.717
C 2.193 0.515 -2.368
C -0.910 -2.139 3.497
H 2.360 -1.341 0.205
H 1.968 2.357 -0.108
H -0.550 1.052 2.650
H -1.690 2.102 1.797
H -0.135 -4.314 1.769
H -0.222 3.660 -0.270
C -2.720 0.042 -0.527
H -0.970 3.915 -1.843
H -1.792 2.918 -0.636
Si -1.086 0.145 0.391

Rotational constants (GHz): 0.479, 0.258, 0.212

**COCC[C@H](OC(C)=O)c1ccc(F)cc1, C12H15FO3**

31
COCC[C@H](OC(C)=O)c1ccc(F)cc1 C12H15FO3
H -1.031 4.555 -0.308
H 3.808 -2.680 -1.846
C -0.842 1.154 -0.259
F -3.554 4.203 -0.708
C -2.665 3.206 -0.562
H -2.529 -0.154 -0.497
C -3.117 1.899 -0.615
O 2.628 -1.151 -1.096
C 0.310 -0.770 -1.400
C -2.193 0.873 -0.465
H -1.665 -1.547 3.055
H 0.540 -0.082 -2.214
C -0.427 2.480 -0.199
O 0.501 0.524 2.465
H 0.614 2.702 -0.011
H -0.204 -2.510 2.883
H -4.168 1.702 -0.770
C 1.400 -1.814 -1.304
H 1.124 0.450 0.170
H -0.639 -1.256 -1.635
H 1.442 -2.402 -2.228
C 3.691 -2.063 -0.949
O -0.263 -0.896 0.894
H 3.530 -2.721 -0.090
H 4.597 -1.485 -0.793
H 1.200 -2.502 -0.475
C 0.160 0.040 -0.125
C -0.044 -0.506 2.166
H -0.289 -1.247 4.140
C -0.579 -1.521 3.132
C -1.336 3.521 -0.356

Rotational constants (GHz): 0.804, 0.284, 0.243

**COc1cccc([C@H](C)CCN)c1, C11H17NO**

30
COc1cccc([C@H](C)CCN)c1 C11H17NO
C 1.098 -1.759 -1.197
C -1.572 0.405 2.090
C 3.323 -1.952 -0.417
H -3.619 0.351 2.051
N -2.881 0.993 1.799
H 0.559 2.634 -1.471
C 0.929 -0.533 -0.564
H 0.373 3.465 0.078
H 3.058 -1.843 0.636
H 0.504 0.890 1.875
H 0.205 -3.277 -2.409
O 2.248 -2.487 -1.162
H -2.277 0.100 -1.448
H -1.968 -2.087 -2.578
H 3.635 -0.983 -0.813
C 0.050 -2.323 -1.928
H -1.410 0.221 3.158
C -0.478 1.475 0.044
H 4.137 -2.661 -0.514
C -0.461 1.301 1.565
C 0.567 2.500 -0.390
H -1.466 1.846 -0.230
C -1.155 -1.650 -2.016
C -0.291 0.149 -0.658
H 1.736 -0.096 0.007
H -0.545 2.288 2.033
H -1.524 -0.561 1.585
C -1.330 -0.418 -1.384
H -3.018 1.825 2.360
H 1.571 2.187 -0.100

Rotational constants (GHz): 1.158, 0.490, 0.434

**O=C(O)N(c1ccco1)c1ccco1, C9H7NO4**

21
O=C(O)N(c1ccco1)c1ccco1 C9H7NO4
O -0.432 2.502 -1.378
C 2.306 -2.379 -0.304
N 0.146 0.499 -0.544
C 0.382 1.442 -1.526
O 1.203 1.329 -2.395
C -2.551 0.713 1.841
C -1.528 1.434 2.362
H -1.409 1.993 3.271
H -0.201 3.102 -2.096
C 2.020 -1.043 0.122
C -2.086 0.216 0.583
O -0.454 1.420 1.529
H -2.609 -0.396 -0.130
C -0.820 0.678 0.449
H 2.562 -0.435 0.823
H 1.146 -3.579 -1.787
C 0.907 -0.673 -0.554
H -3.514 0.558 2.292
C 1.342 -2.702 -1.201
H 3.121 -3.006 0.008
O 0.470 -1.673 -1.365

Rotational constants (GHz): 1.083, 0.580, 0.449

**CO[C@](O)(CC=O)Oc1ccccc1, C10H12O4**

26
CO[C@](O)(CC=O)Oc1ccccc1 C10H12O4
H -2.867 0.909 2.327
H -0.846 -0.379 -1.559
C -0.525 1.648 -2.119
H 4.047 -0.271 -0.713
C -2.357 -0.019 2.085
C 0.577 -1.456 0.522
H 3.571 -2.694 -0.495
H 2.281 1.391 -0.151
C 1.562 -2.383 0.195
H -0.393 -1.776 0.871
H -0.230 1.368 -3.143
O -1.902 2.090 0.437
O -0.050 0.885 0.726
C -1.283 0.599 -1.356
H 1.350 -3.438 0.298
O -0.252 2.748 -1.693
O -2.147 -0.131 0.678
C 2.811 -1.966 -0.250
H -1.333 2.745 0.010
C 0.851 -0.097 0.385
H -2.305 0.577 -1.740
H -2.976 -0.868 2.357
H -1.408 -0.064 2.619
C 3.077 -0.606 -0.372
C -1.353 0.860 0.143
C 2.098 0.330 -0.061

Rotational constants (GHz): 1.058, 0.571, 0.433

**CO[C@H](Oc1nc(O)[nH]c1S)[C@@H](O)c1nnon1, C7H9N5O5S**

27
CO[C@H](Oc1nc(O)[nH]c1S)[C@@H](O)c1nnon1 C7H9N5O5S
N -1.101 -2.542 2.445
O 1.781 3.977 0.210
C -0.760 -2.255 -1.606
O -0.822 0.537 2.235
O -1.201 0.476 -0.580
N 1.358 2.632 -1.629
N 1.024 -2.082 2.858
C 1.107 2.975 -0.358
H -0.675 1.387 1.794
C 0.509 1.561 -1.939
H -1.856 -1.150 0.351
C -0.144 -0.413 1.457
H -0.023 -2.862 -2.121
O 0.653 -3.238 3.459
N 0.176 2.244 0.198
H -1.529 -2.897 -1.174
C -0.046 -1.671 2.251
H 0.875 -0.097 1.218
C -0.197 1.353 -0.789
H -0.313 1.523 -4.123
H -1.209 -1.554 -2.308
H 2.033 3.051 -2.242
O -0.065 -1.561 -0.575
S 0.539 0.728 -3.458
N -0.688 -3.480 3.165
C -0.879 -0.710 0.149
H 1.454 4.066 1.111

Rotational constants (GHz): 0.651, 0.240, 0.195